Proton affinities (calculated, isolated molecules, 298.15 K, from a machine-learned potential, ±2 kJ/mol)

C=CCC(C)(C)N:

ion formed: atom; proton affinity (kJ/mol)
C=CCC(C)(C)[NH3+]: N; 946

C=CCC(C)(C)N(C)C:

C=CCC(C)(C)[NH+](C)C: N; 992

C=CCC(C)(C)NC(C)=O:

C=CCC(C)(C)NC(C)=[OH+]: O; 917

C=CCC(C)(C)OC:

C=CCC(C)(C)[OH+]C: O; 864